Geometry, calculated (gas phase, Å, at the energy minimum)

23
C6H12N2O3
O -1.79 1.72 -0.17
N -2.59 -0.94 0.15
O 1.00 1.18 -1.07
H 2.08 -1.47 0.18
C -1.95 1.23 1.14
C -0.29 -0.56 0.99
C -1.78 -0.29 1.18
H -0.72 -1.43 -0.76
N 0.04 -1.21 -0.15
H -2.91 -0.24 -0.51
O 0.54 -0.15 1.78
H -3.40 -1.39 0.55
H -0.86 1.62 -0.44
C 3.26 0.48 -1.28
C 1.40 -1.14 -0.60
H -1.25 1.69 1.84
C 1.80 0.28 -1.00
H -2.97 1.48 1.44
H 3.80 0.47 -0.33
H 3.42 1.44 -1.76
H -2.04 -0.65 2.17
H 3.66 -0.33 -1.89
H 1.54 -1.79 -1.47
SMILES: CC(=O)CNC(=O)[C@H](N)CO